Bonds broken and formed, calculated (isolated molecules, 298.15 K, bond dissociation enthalpies in kcal/mol, ±0.5 kcal/mol)

CC(C#N)CCN + water, O -> CC(O)C#N + ethylamine, CCN; broken C-C in CC(C#N)CCN 82.6, O-H in water, O 118.6; formed C-O in CC(O)C#N 84.4, C-H in ethylamine, CCN 101.7; ΔH 201.2 - 186.1 = 15.1 kcal/mol

C=CCOC=CC(C)=O + hydrogen peroxide, OO -> C=CCOO + CC(=O)C=CO; broken O-C in C=CCOC=CC(C)=O 102.7, O-O in hydrogen peroxide, OO 50.1; formed O-O in C=CCOO 44.6, C-O in CC(=O)C=CO 119.3; ΔH 152.8 - 163.9 = -11.1 kcal/mol